Calculated reaction enthalpies from bond strengths (gas phase, 298.15 K, bond dissociation enthalpies in kcal/mol, from a machine-learned potential, ±0.5 kcal/mol)

CCc1cc(CO)n[nH]1 + hydrogen bromide (Br) -> bromomethane (CBr) + Cc1cc(CO)n[nH]1: ΔH 4.7 kcal/mol
  broken: C-C in CCc1cc(CO)n[nH]1 77.8, Br-H in hydrogen bromide (Br) 87.2
  formed: C-Br in bromomethane (CBr) 70.2, C-H in Cc1cc(CO)n[nH]1 90.1

CCc1cc(N(C)C)n[nH]1 + methane (C) -> Cc1cc(N(C)C)n[nH]1 + ethane (CC): ΔH 2.3 kcal/mol
  broken: C-C in CCc1cc(N(C)C)n[nH]1 109.2, C-H in methane (C) 104.7
  formed: C-C in Cc1cc(N(C)C)n[nH]1 110.6, C-H in ethane (CC) 101.0

CCc1cc[nH]n1 + chlorine (ClCl) -> hydrogen chloride (Cl) + CC(Cl)c1cc[nH]n1: ΔH -30.2 kcal/mol
  broken: H-C in CCc1cc[nH]n1 89.6, Cl-Cl in chlorine (ClCl) 57.8
  formed: H-Cl in hydrogen chloride (Cl) 103.0, C-Cl in CC(Cl)c1cc[nH]n1 74.6

CN(C)c1cc(C(C)(C)C)n[nH]1 + hydrogen chloride (Cl) -> CN(CCl)c1cc(C(C)(C)C)n[nH]1 + hydrogen ([H][H]): ΔH 11.2 kcal/mol
  broken: C-H in CN(C)c1cc(C(C)(C)C)n[nH]1 91.4, Cl-H in hydrogen chloride (Cl) 103.0
  formed: C-Cl in CN(CCl)c1cc(C(C)(C)C)n[nH]1 79.1, H-H in hydrogen ([H][H]) 104.1